Geometry and vibrations of CC(C)C[C@@H](N)Cc1ccccc1, C12H19N (computed, gas phase, Å, at the energy minimum)

32
CC(C)C[C@@H](N)Cc1ccccc1
C -2.127 -0.687 -2.459
C -1.971 0.772 -2.051
C -3.272 1.532 -2.281
C -1.549 0.907 -0.589
C -0.241 0.223 -0.215
N 0.837 0.736 -1.054
C 0.015 0.367 1.295
C 1.271 -0.329 1.736
C 2.432 0.385 2.025
C 3.605 -0.271 2.388
C 3.632 -1.658 2.464
C 2.480 -2.384 2.176
C 1.312 -1.723 1.816
H -1.180 -1.221 -2.414
H -2.840 -1.195 -1.804
H -2.503 -0.763 -3.480
H -1.189 1.216 -2.670
H -4.077 1.104 -1.680
H -3.575 1.482 -3.327
H -3.172 2.582 -2.008
H -2.345 0.508 0.048
H -1.461 1.972 -0.341
H -0.325 -0.846 -0.430
H 1.720 0.325 -0.776
H 0.930 1.736 -0.915
H -0.842 -0.041 1.836
H 0.076 1.431 1.540
H 2.416 1.467 1.972
H 4.494 0.301 2.614
H 4.541 -2.170 2.747
H 2.491 -3.463 2.236
H 0.418 -2.294 1.597

Harmonic vibrations (cm^-1): 28, 44, 52, 68, 117, 160, 233, 237, 248, 266, 274, 344, 353, 400, 411, 425, 449, 483, 544, 608, 629, 712, 761, 810, 845, 859, 860, 878, 890, 931, 931, 967, 978, 987, 1004, 1005, 1019, 1046, 1051, 1082, 1098, 1130, 1172, 1180, 1194, 1199, 1205, 1233, 1235, 1288, 1323, 1326, 1342, 1358, 1373, 1382, 1401, 1406, 1419, 1426, 1477, 1485, 1489, 1495, 1501, 1510, 1520, 1533, 1632, 1654, 1657, 2994, 3021, 3021, 3024, 3032, 3043, 3058, 3075, 3092, 3099, 3106, 3118, 3167, 3170, 3185, 3194, 3207, 3474, 3562
Zero-point energy: 7.828 eV
Entropy at 298.15 K (vibrations below 60 cm^-1 counted as 60): 486.9 J/(mol K)
Rotational constants (GHz): 2.182, 0.322, 0.308